Relaxed molecules, calculated positions (nm). Atoms in the order of the SMILES, hydrogens last

{"atoms": ["O", "C", "C", "C", "C", "C", "O", "O", "C", "Br", "H", "H", "H", "H", "H", "H", "H", "H", "H"],
 "positions": [[0.2751, -0.1461, 0.0235], [0.1859, -0.0666, 0.0104], [0.0488, -0.1009, -0.0295], [-0.0472, -0.0108, -0.0518], [-0.1861, -0.0457, -0.0938], [-0.2901, 0.0163, -0.0024], [-0.2708, -0.0377, 0.1274], [0.2024, 0.0674, 0.0327], [0.3323, 0.1068, 0.0652], [0.4381, 0.1408, -0.0947], [0.031, -0.2069, -0.0405], [-0.0243, 0.0944, -0.0393], [-0.2037, -0.0079, -0.1949], [-0.199, -0.1539, -0.0958], [-0.278, 0.1251, -0.0014], [-0.3901, -0.0067, -0.0398], [-0.3351, 0.0014, 0.1867], [0.3255, 0.2009, 0.1178], [0.3851, 0.0299, 0.1203]]}

Bonds of each atom but hydrogen, with their lengths:
O1: C2 0.1202
C2: O1 0.1202, C3 0.1468, O8 0.1368
C3: C2 0.1468, C4 0.1335, H11 0.1080
C4: C3 0.1335, C5 0.1492, H12 0.1084
C5: C4 0.1492, C6 0.1517, H13 0.1094, H14 0.1090
C6: C5 0.1517, O7 0.1419, H15 0.1095, H16 0.1092
O7: C6 0.1419, H17 0.0958
O8: C2 0.1368, C9 0.1396
C9: O8 0.1396, Br10 0.1947, H18 0.1080, H19 0.1083
Br10: C9 0.1947

Double bonds: O1=C2, C3=C4

SMILES: O=C(/C=C/CCO)OCBr


{"atoms": ["C", "C", "O", "O", "O", "C", "O", "C", "C", "N", "H", "H", "H", "H", "H"],
 "positions": [[-0.0822, -0.0606, 0.2915], [-0.0705, -0.073, 0.1429], [-0.1577, -0.0784, 0.0621], [0.0641, -0.0738, 0.1105], [0.0796, -0.0806, -0.0312], [0.0553, 0.0422, -0.0871], [0.0319, 0.142, -0.0274], [0.0602, 0.0225, -0.2372], [0.0781, 0.1489, -0.3078], [0.0929, 0.2473, -0.3663], [0.0012, -0.1084, 0.342], [-0.0818, 0.0455, 0.3163], [-0.1765, -0.1042, 0.3225], [0.1398, -0.0468, -0.2635], [-0.0344, -0.023, -0.2668]]}

Bonds of each atom but hydrogen, with their lengths:
C1: C2 0.1496, H11 0.1086, H12 0.1090, H13 0.1084
C2: C1 0.1496, O3 0.1190, O4 0.1384
O3: C2 0.1190
O4: C2 0.1384, O5 0.1427
O5: O4 0.1427, C6 0.1371
C6: O5 0.1371, O7 0.1186, C8 0.1515
O7: C6 0.1186
C8: C6 0.1515, C9 0.1459, H14 0.1088, H15 0.1091
C9: C8 0.1459, N10 0.1154
N10: C9 0.1154

Double bonds: C2=O3, C6=O7
Triple bond: C9#N10

SMILES: CC(=O)OOC(=O)CC#N


{"atoms": ["N", "C", "O", "C", "C", "F", "F", "C", "C", "C", "C", "O", "H", "H", "H", "H", "H", "H", "H", "H", "H"],
 "positions": [[0.1633, -0.0845, -0.0399], [0.065, 0.0151, -0.0028], [0.1274, 0.1139, 0.077], [0.0001, 0.0913, -0.1193], [0.0953, 0.1804, -0.1945], [0.1911, 0.1065, -0.2586], [0.0272, 0.2471, -0.2913], [-0.0423, -0.0522, 0.078], [-0.0952, -0.0262, 0.1999], [-0.1972, -0.1248, 0.2206], [-0.1982, -0.2022, 0.1096], [-0.104, -0.1594, 0.0207], [0.2142, -0.0568, -0.1228], [0.1193, -0.1737, -0.0573], [0.193, 0.0666, 0.1292], [-0.0784, 0.1555, -0.0793], [-0.0452, 0.0208, -0.1889], [0.1463, 0.2529, -0.1318], [-0.0652, 0.0532, 0.2658], [-0.2609, -0.1363, 0.3065], [-0.256, -0.2873, 0.079]]}

Bonds of each atom but hydrogen, with their lengths:
N1: C2 0.1448, H13 0.1011, H14 0.1010
C2: N1 0.1448, O3 0.1415, C4 0.1536, C8 0.1502
O3: C2 0.1415, H15 0.0963
C4: C2 0.1536, C5 0.1505, H16 0.1090, H17 0.1089
C5: C4 0.1505, F6 0.1369, F7 0.1359, H18 0.1086
F6: C5 0.1369
F7: C5 0.1359
C8: C2 0.1502, C9 0.1354, O12 0.1363
C9: C8 0.1354, C10 0.1434, H19 0.1075
C10: C9 0.1434, C11 0.1353, H20 0.1076
C11: C10 0.1353, O12 0.1364, H21 0.1073
O12: C8 0.1363, C11 0.1364

Aromatic bonds: C8:C9, C8:O12, C9:C10, C10:C11, C11:O12

SMILES: N[C@@](O)(CC(F)F)c1ccco1


{"atoms": ["C", "C", "C", "C", "C", "C", "C", "C", "C", "C", "C", "C", "Cl", "C", "C", "H", "H", "H", "H", "H", "H", "H", "H", "H", "H", "H", "H", "H", "H", "H"],
 "positions": [[-0.3373, 0.45, 0.0363], [-0.2326, 0.3501, -0.0039], [-0.2241, 0.2252, 0.0579], [-0.1285, 0.1322, 0.0196], [-0.0373, 0.1609, -0.0825], [0.0662, 0.0677, -0.1263], [0.097, -0.0509, -0.0703], [0.2023, -0.1352, -0.1218], [0.2413, -0.2546, -0.0717], [0.1844, -0.3212, 0.0435], [0.229, -0.4392, 0.0891], [0.1718, -0.5066, 0.2082], [0.093, -0.6619, 0.1621], [-0.0464, 0.286, -0.1445], [-0.142, 0.3789, -0.1058], [-0.294, 0.5493, 0.0479], [-0.3843, 0.422, 0.1303], [-0.4155, 0.457, -0.0395], [-0.2938, 0.2005, 0.137], [-0.1258, 0.0363, 0.0695], [0.1238, 0.0994, -0.2127], [0.0423, -0.0846, 0.0169], [0.2545, -0.0977, -0.209], [0.3228, -0.3063, -0.121], [0.102, -0.2735, 0.0953], [0.3102, -0.4899, 0.0383], [0.2481, -0.5335, 0.2808], [0.0956, -0.4459, 0.2559], [0.0231, 0.3105, -0.2239], [-0.1461, 0.4751, -0.1553]]}

Bonds of each atom but hydrogen, with their lengths:
C1: C2 0.1502, H16 0.1089, H17 0.1088, H18 0.1091
C2: C1 0.1502, C3 0.1396, C15 0.1394
C3: C2 0.1396, C4 0.1388, H19 0.1083
C4: C3 0.1388, C5 0.1399, H20 0.1081
C5: C4 0.1399, C6 0.1460, C14 0.1399
C6: C5 0.1460, C7 0.1347, H21 0.1086
C7: C6 0.1347, C8 0.1444, H22 0.1083
C8: C7 0.1444, C9 0.1352, H23 0.1083
C9: C8 0.1352, C10 0.1447, H24 0.1084
C10: C9 0.1447, C11 0.1341, H25 0.1084
C11: C10 0.1341, C12 0.1483, H26 0.1084
C12: C11 0.1483, Cl13 0.1801, H27 0.1087, H28 0.1085
Cl13: C12 0.1801
C14: C5 0.1399, C15 0.1388, H29 0.1083
C15: C2 0.1394, C14 0.1388, H30 0.1083

Double bonds: C6=C7, C8=C9, C10=C11
Aromatic bonds: C2:C3, C2:C15, C3:C4, C4:C5, C5:C14, C14:C15

SMILES: Cc1ccc(/C=C/C=C\C=C\CCl)cc1


{"atoms": ["C", "Si", "C", "C", "C", "N", "C", "S", "C", "O", "O", "H", "H", "H", "H", "H", "H", "H", "H", "H", "H", "H", "H", "H", "H", "H"],
 "positions": [[0.1652, 0.0924, -0.1108], [0.1185, -0.0856, -0.0812], [0.1812, -0.1441, 0.0841], [0.1809, -0.1948, -0.2189], [-0.0713, -0.0968, -0.082], [-0.1241, -0.0129, 0.0236], [-0.1718, 0.0996, -0.0079], [-0.2261, 0.2124, 0.1176], [-0.216, 0.1192, 0.2666], [-0.3635, 0.2429, 0.0905], [-0.1297, 0.3184, 0.1225], [0.1255, 0.1578, -0.033], [0.2737, 0.104, -0.1118], [0.1274, 0.1278, -0.2069], [0.1541, -0.248, 0.1024], [0.1394, -0.0837, 0.1647], [0.2899, -0.1363, 0.0893], [0.1436, -0.1619, -0.316], [0.1501, -0.2985, -0.2045], [0.2899, -0.193, -0.2231], [-0.1096, -0.0687, -0.1809], [-0.1001, -0.2001, -0.0617], [-0.1826, 0.1398, -0.1091], [-0.2482, 0.1884, 0.3441], [-0.2831, 0.0342, 0.2602], [-0.1136, 0.0876, 0.2823]]}

Bonds of each atom but hydrogen, with their lengths:
C1: Si2 0.1864, H12 0.1091, H13 0.1091, H14 0.1092
Si2: C1 0.1864, C3 0.1862, C4 0.1865, C5 0.1901
C3: Si2 0.1862, H15 0.1089, H16 0.1090, H17 0.1091
C4: Si2 0.1865, H18 0.1091, H19 0.1091, H20 0.1091
C5: Si2 0.1901, N6 0.1448, H21 0.1097, H22 0.1091
N6: C5 0.1448, C7 0.1262
C7: N6 0.1262, S8 0.1773, H23 0.1094
S8: C7 0.1773, C9 0.1760, O10 0.1433, O11 0.1434
C9: S8 0.1760, H24 0.1088, H25 0.1085, H26 0.1083
O10: S8 0.1433
O11: S8 0.1434

Double bonds: N6=C7, S8=O10, S8=O11

SMILES: C[Si](C)(C)C/N=C/S(C)(=O)=O


{"atoms": ["N", "C", "C", "C", "C", "C", "C", "H", "H", "H", "H", "H", "H", "H", "H", "H"],
 "positions": [[0.1396, -0.0603, -0.1432], [0.16, -0.0333, -0.0017], [0.035, 0.0098, 0.0774], [-0.0303, 0.1336, 0.0231], [-0.1581, 0.107, -0.0098], [-0.187, -0.0336, 0.0211], [-0.0764, -0.0907, 0.0723], [0.0696, -0.1325, -0.1545], [0.1022, 0.0219, -0.1887], [0.2013, -0.1231, 0.0445], [0.2359, 0.0445, 0.0074], [0.0657, 0.0264, 0.1815], [0.0203, 0.2283, 0.0121], [-0.2293, 0.1767, -0.0513], [-0.2823, -0.0816, 0.0052], [-0.0661, -0.1932, 0.1045]]}

Bonds of each atom but hydrogen, with their lengths:
N1: C2 0.1455, H8 0.1012, H9 0.1011
C2: N1 0.1455, C3 0.1541, H10 0.1091, H11 0.1091
C3: C2 0.1541, C4 0.1501, C7 0.1501, H12 0.1098
C4: C3 0.1501, C5 0.1346, H13 0.1079
C5: C4 0.1346, C6 0.1468, H14 0.1079
C6: C5 0.1468, C7 0.1346, H15 0.1079
C7: C3 0.1501, C6 0.1346, H16 0.1079

Double bonds: C4=C5, C6=C7

SMILES: NCC1C=CC=C1